Distorted molecules: calculated positions (pm) and forces (nN, ±0.014); atoms in the order of the SMILES, hydrogens last

C=C[C@H](C)C[C@@H](C=C)[C@H]1CO1

Energy above the relaxed shape: 257 zJ

27
positions, forces
C 270.8 -1.7 -131.9 3.417 -0.193 0.507
C 170.1 71.7 -95.6 -0.086 8.751 4.834
C 25.3 64.1 -120.3 -0.546 -2.098 -2.825
C -18.4 168.8 -227.0 0.892 -0.301 2.252
C -61.7 75.1 2.2 -0.079 2.293 2.897
C -36.3 -28.7 116.4 0.315 -1.511 -7.392
C -108.6 -16.7 235.0 -1.949 1.589 10.073
C -185.3 87.1 274.1 -0.183 1.639 -7.662
C -68.8 -165.6 60.9 2.314 -2.606 -1.276
C 36.9 -265.2 10.2 -0.725 2.844 -2.199
O -16.4 -278.4 133.4 -2.067 -0.294 3.936
H 245.5 -87.1 -186.1 0.210 -2.506 -1.452
H 378.2 19.4 -107.1 -2.243 -0.265 -0.543
H 193.6 176.7 -35.5 -0.491 -4.140 -2.107
H 9.0 -35.1 -163.3 -0.344 -0.181 -0.294
H -5.0 267.3 -182.7 -0.076 0.339 -0.255
H 33.8 164.1 -320.4 0.922 -0.320 -0.427
H -121.2 153.5 -248.0 -1.755 0.011 -0.225
H -47.9 179.9 43.4 -0.096 -1.689 -0.335
H -167.2 71.5 -24.1 -0.166 -0.174 -0.408
H 66.5 -34.9 130.7 3.245 0.375 1.138
H -83.7 -86.5 326.1 -0.575 1.328 -3.534
H -220.1 166.2 194.8 1.513 -2.262 2.472
H -238.1 95.1 361.1 -1.415 -0.213 3.776
H -170.8 -178.7 29.2 -0.436 -0.342 -0.275
H 139.2 -231.5 9.5 0.470 0.148 -0.378
H 9.2 -339.2 -63.1 -0.068 -0.219 -0.297

CC(C)[C@H]1N[C@H]1c1ccc(Cl)cc1

Energy above the relaxed shape: 68 zJ

27
positions, forces
C 79.3 -118.7 284.8 0.761 1.143 -0.141
C 14.8 -46.1 167.3 -3.094 0.346 -0.339
C -133.5 -3.4 200.7 0.967 -2.784 -0.809
C 88.4 77.3 130.1 0.450 0.675 1.707
N 207.3 60.7 48.9 1.907 -2.158 0.418
C 97.1 129.7 -6.3 -1.938 -0.973 -3.227
C 27.4 63.1 -123.5 -2.185 1.763 1.407
C 69.0 -57.6 -172.7 2.155 -1.145 -1.140
C 4.4 -115.0 -280.8 -2.538 -0.979 -1.221
C -115.5 -55.1 -329.1 2.683 -3.247 -1.285
Cl -202.1 -132.4 -461.2 0.464 0.329 0.662
C -159.0 63.5 -281.3 -1.429 1.143 0.951
C -92.1 119.8 -175.2 2.646 1.647 1.554
H 182.7 -144.2 258.2 -0.356 0.000 0.296
H 81.7 -53.9 376.0 -0.158 -0.830 -1.127
H 25.2 -209.7 306.0 -0.194 -0.406 0.346
H 8.5 -108.3 76.1 0.394 -0.052 0.967
H -133.8 61.5 284.7 -0.075 1.336 1.071
H -184.6 41.0 115.3 0.300 0.241 0.056
H -192.0 -92.3 230.4 0.425 0.473 -0.267
H 94.4 152.9 208.7 -0.102 -0.212 -0.132
H 282.7 119.9 76.6 0.552 0.730 0.176
H 108.5 233.2 -20.2 -0.154 2.126 0.081
H 162.9 -100.8 -136.3 -0.790 0.172 0.002
H 34.6 -211.1 -325.5 -0.031 1.095 0.583
H -249.1 106.7 -320.0 -0.345 0.395 -0.227
H -119.7 218.3 -135.1 -0.315 -0.826 -0.360

CO[C@H](C=O)CCN

Energy above the relaxed shape: 1415 zJ

19
positions, forces
C -123.5 -63.1 239.4 -0.692 19.512 -19.580
O -29.7 -86.8 95.0 -6.831 0.988 4.816
C -86.0 3.2 -1.9 5.441 -18.422 -6.499
C -215.4 -31.3 -64.0 23.405 27.695 -13.487
O -286.3 -94.3 -23.4 -27.630 -26.823 15.181
C 26.9 -33.4 -120.0 -0.137 -7.143 1.891
C 173.7 -16.1 -69.9 -1.781 5.809 -0.813
N 184.4 145.4 -54.6 0.747 -2.508 -3.253
H -216.9 -18.8 222.6 -2.731 -1.978 -0.171
H -72.0 74.9 240.9 -1.549 -5.754 1.370
H -78.7 -110.5 298.6 8.963 -11.553 14.406
H -61.5 89.3 13.5 2.740 16.420 3.660
H -247.6 45.9 -143.6 1.410 -0.658 -0.655
H 2.2 6.7 -219.2 0.499 -0.006 0.573
H 21.3 -162.1 -121.7 -0.542 5.542 -0.747
H 184.3 -59.3 32.7 0.182 0.532 -1.926
H 252.0 -43.0 -145.0 -1.382 -0.690 1.253
H 189.5 186.4 -160.6 0.733 -2.046 5.659
H 273.4 154.2 -2.0 -0.844 1.081 -1.680

CC(C)[C@](N)(O)CS(C)(=O)=O

Energy above the relaxed shape: 277 zJ

26
positions, forces
C -234.5 -14.1 164.6 -0.252 -0.553 2.088
C -82.3 -6.4 151.5 -4.291 3.500 -3.741
C -52.2 136.5 175.6 5.792 4.618 3.422
C -35.9 -52.6 15.6 -0.578 1.653 -4.175
N -90.6 36.3 -95.7 -0.741 2.158 7.498
O -74.1 -184.0 -2.9 -4.101 0.749 7.357
C 111.9 -45.2 3.0 4.327 -1.225 2.019
S 185.5 -89.9 -155.1 9.304 8.204 8.927
C 199.2 65.6 -232.4 1.811 2.262 2.131
O 91.1 -160.2 -220.9 -7.516 -7.670 -6.892
O 321.8 -133.0 -127.6 -2.573 -0.372 -1.023
H -290.4 55.2 104.1 0.142 0.767 -0.504
H -264.0 -111.3 137.0 -1.098 -2.003 -0.402
H -267.7 3.0 270.4 0.762 -0.172 -1.393
H -40.8 -66.8 222.4 2.049 -2.557 3.014
H -84.7 215.8 100.9 -0.002 -2.278 1.505
H 66.4 153.6 186.1 -3.799 -0.423 -0.565
H -84.8 162.9 283.0 0.173 -0.208 -2.819
H -84.4 -5.0 -180.9 0.451 -2.896 -4.591
H -188.9 48.4 -74.2 0.073 0.130 -0.480
H -40.5 -213.3 -79.7 2.858 -2.653 -6.751
H 154.2 52.6 28.9 -0.296 -0.348 -0.202
H 160.8 -120.2 72.3 -0.934 1.201 -0.862
H 273.5 134.8 -184.1 -0.832 -1.789 -0.390
H 106.5 118.2 -230.5 -1.309 0.021 -0.404
H 233.8 41.5 -328.0 0.585 -0.115 -2.762

CC(C)C/C=C/CC#N

Energy above the relaxed shape: 158 zJ

22
positions, forces
C -4.2 25.3 -202.5 0.494 -1.986 4.164
C 23.5 -109.9 -125.9 -2.514 3.692 3.804
C 125.2 -194.1 -187.1 -2.550 -0.824 -5.788
C 74.9 -72.5 17.0 0.673 -3.424 -0.239
C -22.0 -3.5 98.6 -3.453 4.514 4.551
C 0.5 121.7 158.7 -1.207 -5.954 -3.288
C -96.7 197.6 237.5 -0.876 2.908 -2.303
C -224.2 137.0 253.8 -0.107 -0.547 0.352
N -325.2 85.8 270.6 -1.834 -0.831 0.151
H -78.5 86.5 -147.6 0.482 -0.724 -0.905
H -33.0 -3.5 -297.7 -1.304 0.075 -3.191
H 88.6 79.5 -205.2 0.702 0.606 -0.308
H -73.5 -161.5 -105.8 1.018 0.261 -0.881
H 92.2 -218.6 -291.7 0.342 0.274 0.940
H 212.9 -140.0 -202.4 2.914 1.062 0.260
H 137.7 -288.8 -145.3 0.808 -2.026 1.936
H 166.8 -13.0 10.6 0.040 -0.634 -0.016
H 91.6 -173.6 68.8 0.566 2.084 -0.989
H -122.9 -57.8 122.8 2.975 1.857 -0.981
H 92.8 172.3 146.9 1.375 0.287 -0.541
H -55.6 218.6 331.3 0.799 0.717 2.556
H -117.5 297.6 188.8 0.656 -1.385 0.717

[N-]=[N+]=N[C@H]1CCC[C@@H](C2CC2)C1

Energy above the relaxed shape: 999 zJ

27
positions, forces
N -327.8 -318.9 56.2 4.406 11.532 5.514
N -284.7 -211.3 109.8 -10.532 -25.243 -12.673
N -246.2 -123.8 168.3 5.079 12.592 6.284
C -179.5 -28.1 80.4 5.246 6.239 1.271
C -144.6 102.5 157.9 -5.930 -0.383 8.813
C -69.5 211.7 96.3 3.053 -15.821 -7.531
C 62.2 137.5 50.3 4.667 3.353 -0.750
C 56.8 9.3 -41.4 -29.068 15.192 5.848
C 161.3 -41.8 -78.3 26.195 -11.577 -10.502
C 244.5 12.7 -206.2 2.589 -6.691 4.218
C 178.3 -126.9 -211.7 -1.338 3.157 2.361
C -45.1 -80.4 32.7 -0.327 -7.579 -1.263
H -235.5 11.8 -1.4 -1.725 -1.083 -1.226
H -246.3 153.3 192.4 2.466 -2.137 -0.677
H -94.7 72.6 263.3 -1.498 0.752 -3.731
H -114.3 240.3 11.8 -3.088 2.453 -5.169
H -45.9 282.3 150.7 3.167 10.777 8.829
H 126.6 120.1 141.5 -1.127 -0.367 -1.144
H 126.2 210.5 -10.3 -1.140 -1.139 1.171
H -9.4 60.3 -135.7 2.433 -2.369 2.866
H 230.6 -76.8 1.4 -0.635 0.166 -0.892
H 194.5 83.2 -257.1 -2.393 4.070 -2.809
H 358.4 15.8 -209.5 -2.948 0.078 0.598
H 84.6 -139.3 -266.6 0.685 0.244 0.014
H 236.8 -215.4 -202.0 0.727 -0.486 -0.093
H -74.3 -182.1 -28.4 1.716 3.598 1.521
H 8.6 -122.5 122.1 -0.681 0.680 -0.849